**Isomers (calculated, gas phase, 298.15 K)**

C6H7F3O2S (±0.02 eV):

isomer	ΔH relative to the lowest isomer listed (eV)
CS/C=C/C(=O)OCC(F)(F)F	0.000
CSC(=O)/C=C/[C@H](O)C(F)(F)F	0.138
CS/C=C/C(=O)COC(F)(F)F	0.464
C=C(/C=C/S(C)(=O)=O)C(F)(F)F	1.069
C[S@](=O)/C=C/C(=O)CC(F)(F)F	1.078
C=C[C@H](O/C=C\S)OC(F)(F)F	1.249
C[S@](=O)[C@@H](C=O)/C=C/C(F)(F)F	1.352
C=CO[C@H](S)/C=C/OC(F)(F)F	1.432
C[S@](=O)/C=C/C=C/OC(F)(F)F	1.559
C=C[C@H](S)O/C=C\OC(F)(F)F	1.593
C=C(/C=C/OC(F)(F)F)[S@](C)=O	1.622
C[S@](=O)CC=C=COC(F)(F)F	2.319

C16H14N4O (±0.013 eV):

isomer	ΔH relative to the lowest isomer listed (eV)
O/N=C/c1ccnc2ccc(NCc3ccccc3)nc12	0.000
O/N=C\c1ccnc2ccc(NCc3ccccc3)nc12	0.109

C10H19N3O3 (±0.011 eV):

isomer	ΔH relative to the lowest isomer listed (eV)
C=C[C@H](C)[C@]1(O)C[C@@H](C=O)O[C@](N)(NN)C1	0.000
C=C[C@H](C)[C@]1(O)C[C@H](C=O)O[C@](N)(NN)C1	0.001
C=C[C@H](C)[C@]1(O)C[C@H](C=O)O[C@@](N)(NN)C1	0.035
C=C[C@H](C)[C@]1(O)C[C@@H](C=O)O[C@@](N)(NN)C1	0.162

C9H17N (±0.009 eV):

isomer	ΔH relative to the lowest isomer listed (eV)
C[C@H]1C[C@H]2CCCC[C@H]2N1	0.000
C[C@H]1C[C@@H]2CCCC[C@@H]2N1	0.008
C[C@H]1C[C@@H]2CCCC[C@H]2N1	0.019
C[C@H]1C[C@H]2CCCC[C@@H]2N1	0.031

C8H13F3O2S (±0.01 eV):

isomer	ΔH relative to the lowest isomer listed (eV)
CO[C@]1(O)[C@H](C(F)(F)F)C[C@H](S)[C@H]1C	0.000
CO[C@]1(O)[C@H](C(F)(F)F)C[C@@H](S)[C@H]1C	0.032
CO[C@]1(O)[C@H](C)[C@@H](S)C[C@@H]1C(F)(F)F	0.096
CO[C@]1(O)[C@H](C)[C@H](S)C[C@@H]1C(F)(F)F	0.101

C7H8F2O2 (±0.02 eV):

isomer	ΔH relative to the lowest isomer listed (eV)
O=C(O)[C@H]1CCC=C1C(F)F	0.000
C=C[C@H]1COC(=O)[C@@H]1C(F)F	0.517
C=C(/C=C/C(F)F)CC(=O)O	0.595
O=C(O)CC1=C[C@H](C(F)F)C1	0.893
C=C(/C=C/OC(C)=O)C(F)F	0.958
O=C(O)C[C@H]1C=C(C(F)F)C1	1.020
O=C(O)/C=C(\C(F)F)C1CC1	1.045
CC(=O)O[C@H]1[C@H]2[C@H](C(F)F)[C@@H]12	2.053

C6H10N2O5 (±0.02 eV):

isomer	ΔH relative to the lowest isomer listed (eV)
COC(=O)[C@H](N)C(=O)NCC(=O)O	0.000
COC(=O)[C@H](N)C(=O)OCC(N)=O	0.272
CC(=O)N[C@H](C[N+](=O)[O-])OC(C)=O	2.810
COC(=O)CN(C)C(=O)C[N+](=O)[O-]	3.644
COC(=O)[C@H]1CN([N+](=O)[O-])CCO1	4.681

C10H20N2O3S2 (±0.012 eV):

isomer	ΔH relative to the lowest isomer listed (eV)
CC(=O)[C@H]1[C@H](C(C)(C)CN)[C@@H](S)[C@H]1S(N)(=O)=O	0.000
CC(=O)[C@H]1[C@H](C(C)(C)CN)[C@H](S)[C@@H]1S(N)(=O)=O	0.160
CC(=O)[C@H]1[C@H](C(C)(C)CN)[C@H](S)[C@H]1S(N)(=O)=O	0.209
CC(=O)[C@H]1[C@@H](C(C)(C)CN)[C@H](S)[C@@H]1S(N)(=O)=O	0.291